## Calculated acidities of CSC1COC(CO)C1 (gas phase, 298.15 K, ±2 kJ/mol)

{"ion_formed": "CSC1COC(C[O-])C1", "atom": "O", "deprotonation_enthalpy_kj_per_mol": 1543.2}